## Calculated conformers (gas phase, atoms numbered as in the SMILES, hydrogens last, ±0.4 kJ/mol)

### Cl/C=N/CCc1ccccc1

| conformer | shape | ΔE (kJ/mol) |
| --- | --- | --- |
| 1 | C2-N3-C4-C5 -106°; N3-C4-C5-C6 68°; C4-C5-C6-C7 87° | 0.00 |
| 2 | C2-N3-C4-C5 120°; N3-C4-C5-C6 177°; C4-C5-C6-C7 100° | 4.34 |
| 3 | C2-N3-C4-C5 123°; N3-C4-C5-C6 68°; C4-C5-C6-C7 -86° | 7.97 |

### Cl/C=N\CCc1ccccc1

| conformer | shape | ΔE (kJ/mol) |
| --- | --- | --- |
| 1 | C2-N3-C4-C5 106°; N3-C4-C5-C6 -67°; C4-C5-C6-C7 -83° | 0.00 |
| 2 | C2-N3-C4-C5 90°; N3-C4-C5-C6 180°; C4-C5-C6-C7 88° | 1.64 |
| 3 | C2-N3-C4-C5 -179°; N3-C4-C5-C6 -180°; C4-C5-C6-C7 88° | 3.45 |
| 4 | C2-N3-C4-C5 -171°; N3-C4-C5-C6 66°; C4-C5-C6-C7 94° | 3.73 |
| 5 | C2-N3-C4-C5 92°; N3-C4-C5-C6 61°; C4-C5-C6-C7 78° | 6.15 |